## Geometry and vibrations, computed (gas phase, Å, at the energy minimum)

### CC(C)(C)/C=C/[C@@H](O)C(C)(C)C, C11H22O

Frequencies (harmonic, cm-1): 27, 52, 65, 118, 143, 215, 229, 235, 246, 260, 268, 282, 289, 301, 303, 334, 337, 352, 366, 381, 415, 428, 460, 526, 550, 601, 751, 793, 864, 917, 946, 951, 954, 955, 961, 963, 965, 1006, 1030, 1039, 1049, 1051, 1083, 1137, 1196, 1229, 1245, 1254, 1277, 1294, 1314, 1320, 1333, 1377, 1397, 1397, 1400, 1401, 1409, 1427, 1433, 1485, 1486, 1490, 1492, 1494, 1496, 1509, 1510, 1510, 1511, 1525, 1529, 1712, 2982, 3024, 3025, 3025, 3028, 3031, 3035, 3096, 3100, 3100, 3102, 3103, 3104, 3106, 3107, 3110, 3110, 3112, 3126, 3132, 3168, 3841
Zero-point energy: 194.7 kcal/mol
Entropy at 298.15 K (vibrations below 60 cm^-1 counted as 60): 505.6 J/(mol K)
Rotational constants (GHz): 1.663, 0.440, 0.414

34
CC(C)(C)/C=C/[C@@H](O)C(C)(C)C
C -2.378 0.933 -0.281
H -1.662 3.579 0.017
H 1.099 0.890 -0.019
H -3.050 1.067 2.368
H 0.148 -1.586 -2.658
O 0.100 1.204 2.495
H -3.320 2.640 1.614
C 2.362 -2.807 -0.306
H -1.126 -0.290 1.745
H 0.054 -3.103 -1.758
H 3.073 -0.188 -0.772
H 1.407 -2.814 -2.857
C 0.737 -2.341 -2.137
C -1.593 1.592 0.849
H -1.735 0.693 -1.128
C 2.479 -0.652 -1.559
H -3.164 1.604 -0.629
H -0.304 3.315 1.117
C -2.552 1.958 1.981
H 2.957 -2.391 0.509
H -0.107 -1.880 0.444
C -0.565 0.585 1.390
H 3.038 -3.281 -1.018
H 0.802 0.613 2.772
C -0.909 2.858 0.336
H 3.164 -1.109 -2.275
C 0.569 -1.147 0.006
H 1.925 0.131 -2.077
H -0.269 2.648 -0.521
C 1.542 -1.713 -0.995
C 0.443 0.126 0.382
H -2.024 2.437 2.802
H 1.710 -3.577 0.108
H -2.850 0.009 0.056

### CC(C)(C)/C=C\[C@@H](O)C(C)(C)C, C11H22O

Frequencies (harmonic, cm-1): 38, 52, 86, 132, 158, 212, 222, 235, 243, 256, 265, 274, 290, 292, 301, 331, 348, 358, 378, 390, 406, 415, 469, 539, 590, 644, 738, 764, 808, 910, 935, 949, 951, 955, 956, 961, 964, 1005, 1028, 1032, 1054, 1056, 1080, 1106, 1201, 1242, 1249, 1254, 1262, 1278, 1318, 1324, 1351, 1389, 1399, 1400, 1402, 1406, 1426, 1432, 1454, 1485, 1487, 1488, 1493, 1495, 1497, 1510, 1510, 1512, 1513, 1525, 1529, 1693, 3026, 3026, 3028, 3029, 3032, 3036, 3043, 3096, 3099, 3102, 3102, 3104, 3105, 3109, 3110, 3121, 3124, 3127, 3130, 3131, 3159, 3833
Zero-point energy: 195.0 kcal/mol
Entropy at 298.15 K (vibrations below 60 cm^-1 counted as 60): 500.9 J/(mol K)
Rotational constants (GHz): 1.619, 0.509, 0.484

34
CC(C)(C)/C=C\[C@@H](O)C(C)(C)C
H -2.943 1.118 -1.613
H -0.436 -0.773 -3.624
C 2.573 0.120 1.038
H -3.116 -1.284 -2.446
H 1.514 2.601 1.652
H -1.779 -2.400 -2.143
C 0.240 -0.618 1.641
C 1.300 0.456 1.823
H -1.400 1.745 -1.035
C 1.660 0.511 3.310
H -0.147 2.070 1.941
C -1.340 -0.323 -1.701
H 0.553 0.241 -0.911
H -1.787 0.368 -3.698
C -2.292 -1.515 -1.770
H 2.967 -0.850 1.346
H 1.280 -2.049 -0.979
H 2.034 -0.453 3.656
H 3.339 0.873 1.232
C -0.075 -0.654 -0.893
H -2.336 0.641 -0.023
H -0.213 0.898 -3.098
H 0.571 1.889 0.343
C -0.915 0.062 -3.118
H -1.060 -1.875 0.631
C -2.044 0.864 -1.049
H 0.788 0.773 3.910
O 0.606 -1.714 -1.574
H -0.082 -1.090 2.564
C -0.342 -1.069 0.523
H -2.724 -1.746 -0.796
H 2.399 0.091 -0.036
H 2.432 1.259 3.487
C 0.776 1.835 1.410

### CC(C)(C)/C=C/[C@@H](O)Cl, C7H13ClO

Frequencies (harmonic, cm-1): 37, 89, 116, 154, 236, 253, 278, 295, 307, 332, 348, 359, 413, 434, 474, 502, 640, 703, 804, 854, 944, 948, 958, 963, 985, 1012, 1052, 1057, 1168, 1216, 1242, 1246, 1297, 1315, 1330, 1338, 1398, 1403, 1429, 1442, 1487, 1492, 1495, 1511, 1511, 1526, 1714, 3026, 3028, 3033, 3103, 3106, 3109, 3110, 3112, 3114, 3127, 3135, 3196, 3801
Zero-point energy: 118.8 kcal/mol
Entropy at 298.15 K (vibrations below 60 cm^-1 counted as 60): 426.7 J/(mol K)
Rotational constants (GHz): 2.582, 0.604, 0.562

22
CC(C)(C)/C=C/[C@@H](O)Cl
H -0.676 0.910 -2.036
H 0.884 0.074 1.318
C -0.888 0.424 0.070
H 2.428 -1.548 1.504
H -2.013 2.243 0.412
H -0.340 2.522 -0.089
H 1.047 -0.676 -1.645
O 3.076 -1.014 1.033
H -1.270 -0.729 -1.732
H -2.338 0.655 -1.503
H -1.776 -1.475 0.640
H -0.695 1.995 1.560
H -1.526 -0.365 1.993
C 2.739 -1.009 -0.301
H 3.487 -0.411 -0.812
C -1.814 -0.428 0.943
H -2.844 -0.081 0.853
Cl 2.944 -2.677 -1.019
C 0.526 -0.042 0.299
C -1.312 0.305 -1.389
C -0.987 1.886 0.515
C 1.348 -0.559 -0.613